Deprotonation enthalpies, calculated (isolated molecules, 298.15 K, ±0.03 eV):

**Nc1ccc(CC(=O)c2ccccc2)cc1**

ion formed: atom, deprotonation enthalpy (eV)
- Nc1ccc([CH-]C(=O)c2ccccc2)cc1: C, 15.111
- [NH-]c1ccc(CC(=O)c2ccccc2)cc1: N, 15.671

**CC(=O)C[SiH2]Cc1ccc(C(F)(F)F)cc1**

- CC(=O)[CH-][SiH2]Cc1ccc(C(F)(F)F)cc1: C, 14.978
- [CH2-]C(=O)C[SiH2]Cc1ccc(C(F)(F)F)cc1: C, 15.409